Geometry and vibrations, calculated (gas phase, Å, at the energy minimum)

C1CCC(CO[C@H]2CS[C@]34CCCC[C@@H]3CSC[C@@H]4C2)C1, C18H30OS2:

Vibrational wavenumbers, cm⁻¹: 6, 16, 27, 45, 91, 107, 118, 133, 154, 170, 185, 204, 224, 234, 265, 273, 292, 306, 320, 344, 367, 376, 407, 427, 445, 474, 482, 488, 510, 558, 579, 618, 621, 667, 766, 768, 775, 785, 793, 829, 834, 842, 860, 874, 885, 891, 896, 906, 921, 946, 952, 962, 970, 986, 997, 1015, 1018, 1039, 1052, 1060, 1081, 1089, 1113, 1116, 1118, 1129, 1138, 1142, 1152, 1162, 1174, 1184, 1202, 1209, 1211, 1220, 1230, 1242, 1249, 1260, 1272, 1274, 1284, 1288, 1294, 1302, 1311, 1316, 1321, 1328, 1338, 1347, 1352, 1358, 1365, 1372, 1374, 1379, 1383, 1391, 1396, 1398, 1407, 1441, 1458, 1467, 1471, 1484, 1489, 1492, 1496, 1499, 1501, 1505, 1514, 1518, 1525, 2968, 3004, 3007, 3008, 3014, 3015, 3026, 3029, 3033, 3035, 3038, 3041, 3044, 3045, 3050, 3052, 3053, 3061, 3069, 3075, 3082, 3089, 3092, 3098, 3100, 3101, 3107, 3112, 3116, 3116
Zero-point energy: 12.458 eV
Entropy at 298.15 K (vibrations below 60 cm^-1 counted as 60): 611.2 J/(mol K)
Rotational constants (GHz): 0.554, 0.117, 0.106

51
C18H30OS2
C 3.6890 0.3535 -5.2508
C -3.1629 1.7419 2.7140
C -2.2034 -2.3467 3.2769
H 3.6857 0.9454 -2.3624
H -1.0650 -2.9840 -0.1277
S 0.0320 -0.0550 2.7047
H -3.4972 -0.4359 4.8367
H 1.2880 -1.1907 0.2775
C -2.5467 -0.8934 2.9798
C 2.1386 -0.4296 -1.9074
H 1.2101 0.8333 -4.1175
C -1.6356 -0.2064 1.9413
C 0.8479 -0.2086 0.0702
H 2.7759 -1.1836 -1.4277
C -0.5985 -0.3539 -0.3886
H 1.3286 -0.9587 -2.4267
H -2.5366 -1.0359 0.2053
H 0.6025 1.6559 1.0931
H -0.1470 -2.5556 1.3185
H 1.9831 0.7103 1.6458
H 4.7128 0.4798 -5.5982
H -1.2036 -2.4288 3.7063
H 2.5299 2.1606 -5.7350
H -2.9131 -2.7455 4.0025
C -1.5278 -1.0240 0.6329
O 1.6201 0.4469 -0.9249
H -3.2474 1.8814 4.8688
C 3.0351 1.6976 -4.8890
H -1.6253 1.8174 4.2003
H -4.1645 1.3195 2.6023
H 3.1370 -0.1276 -6.0576
H 4.5917 -0.8474 -3.6336
C 0.9471 0.6454 1.3171
H 3.0084 -1.3988 -4.1444
S -2.3121 -3.4067 1.8244
C 2.0965 1.3517 -3.7367
H 1.7611 2.2151 -3.1660
C -2.2370 1.1905 1.6252
H -1.7492 -0.3875 4.9210
C -2.6328 1.4126 4.1004
C 2.9285 0.3757 -2.9085
H -3.5438 -0.8909 2.5269
C -2.6039 -0.1085 4.3005
H -0.9612 0.6471 -0.6330
H -3.2661 2.8194 2.5826
C 3.6125 -0.5064 -3.9657
C -1.1221 -2.4808 0.8382
H 3.7923 2.3997 -4.5353
H -2.7941 1.1197 0.6872
H -1.4318 1.9040 1.4504
H -0.6260 -0.9336 -1.3140

CC(C)c1cc(C=O)oc1C(C)C, C11H16O2:

Vibrational wavenumbers, cm⁻¹: 20, 34, 80, 119, 120, 135, 172, 224, 231, 240, 240, 252, 266, 287, 343, 348, 438, 468, 501, 557, 602, 649, 711, 742, 781, 865, 895, 914, 931, 935, 974, 976, 1001, 1006, 1061, 1076, 1085, 1139, 1143, 1177, 1200, 1204, 1255, 1284, 1339, 1346, 1348, 1380, 1402, 1404, 1416, 1421, 1424, 1449, 1493, 1494, 1497, 1499, 1508, 1509, 1514, 1520, 1577, 1656, 1738, 2959, 3032, 3034, 3039, 3040, 3043, 3062, 3106, 3112, 3117, 3118, 3119, 3121, 3121, 3125, 3257
Zero-point energy: 6.758 eV
Entropy at 298.15 K (vibrations below 60 cm^-1 counted as 60): 495.0 J/(mol K)
Rotational constants (GHz): 0.795, 0.660, 0.426

29
C11H16O2
C -1.3728 -0.8345 1.0350
H -1.9157 -1.5173 3.0145
C 2.7178 -1.0734 -0.4362
O -0.8926 1.5048 0.6511
H -2.8480 -0.8855 -0.5624
H -0.3104 -0.7809 2.9313
H -3.4055 -1.5711 0.9690
C -0.5333 0.2181 0.3969
H 1.7350 -1.9641 -2.8459
C 1.2780 -1.0301 -0.9451
C -0.0094 2.3041 -0.0169
C 1.2441 -1.0658 -2.4719
H -1.0549 4.0335 0.7442
H 0.2207 -1.0495 -2.8444
O 0.5103 4.5615 -0.4244
H 3.2275 -1.9659 -0.7992
H 3.2738 -0.2028 -0.7871
H -3.2674 0.1786 0.7815
H -1.7520 0.2352 2.8768
H 1.7019 1.9261 -1.2912
H 2.7503 -1.0750 0.6524
C 0.5625 0.1792 -0.4222
H 1.7658 -0.2017 -2.8855
H -0.9384 -1.7933 0.7469
C -2.8113 -0.7757 0.5206
H 0.7587 -1.9156 -0.5719
C 0.8982 1.5414 -0.6869
C -0.2011 3.7382 0.1122
C -1.3319 -0.7183 2.5588

c1cc(S[C@H]2CCCCCS2)ncn1, C10H14N2S2:

Vibrational wavenumbers, cm⁻¹: 38, 50, 57, 132, 159, 174, 218, 230, 236, 282, 326, 351, 371, 382, 465, 471, 497, 514, 651, 677, 682, 750, 772, 777, 798, 837, 840, 853, 921, 942, 979, 999, 1001, 1017, 1037, 1063, 1092, 1102, 1120, 1159, 1166, 1197, 1206, 1217, 1226, 1241, 1278, 1288, 1313, 1319, 1339, 1376, 1376, 1396, 1400, 1413, 1466, 1481, 1486, 1487, 1499, 1500, 1579, 1613, 3019, 3022, 3027, 3036, 3045, 3067, 3069, 3075, 3090, 3095, 3100, 3181, 3186, 3211
Zero-point energy: 6.268 eV
Entropy at 298.15 K (vibrations below 60 cm^-1 counted as 60): 478.3 J/(mol K)
Rotational constants (GHz): 1.146, 0.333, 0.291

28
C10H14N2S2
H 2.6916 -0.0421 -0.0844
S -1.4842 -1.7144 -0.0455
C 0.7437 1.8371 -0.8584
H 0.3743 -2.2458 -2.0218
S -0.5540 0.7232 -1.4514
C 2.1407 1.5839 -1.4065
H 0.4083 2.8356 -1.1391
H 2.8040 2.3313 -0.9619
H -3.9498 -1.8833 1.3870
H -1.3276 1.7184 3.2115
H 1.3234 -2.3781 -0.5498
N -1.3765 0.2405 1.7866
C -0.0377 -0.7476 -0.5276
N -3.0948 0.6882 3.3864
H 0.4073 -0.3839 0.3971
C -3.8064 -0.3228 2.8659
H -4.7684 -0.5180 3.3212
C -3.3599 -1.0806 1.8038
C 0.9230 -1.6662 -1.2759
H 1.7034 -0.5051 -2.9074
H 3.7840 0.2358 -1.4150
C -2.1039 -0.7540 1.2837
C 2.7260 0.1932 -1.1525
H 2.1384 1.7655 -2.4836
C -1.9203 0.9069 2.8102
H 2.8184 -1.6717 -2.2350
H 0.7299 1.7806 0.2323
C 2.0671 -0.9265 -1.9697